# Conformers of OCc1cccc(CC2CCC2)c1 (calculated, gas phase, atoms numbered as in the SMILES, hydrogens last, machine-learned potential, ±0.004 eV)

conformer  shape                                                                     energy above the lowest (eV)
1          H14-O1-C2-C3 -53°; O1-C2-C3-C4 133°; C6-C7-C8-C9 -83°; C7-C8-C9-C10 -66°  0.000
2          H14-O1-C2-C3 54°; O1-C2-C3-C4 -132°; C6-C7-C8-C9 -80°; C7-C8-C9-C10 -65°  0.002
3          H14-O1-C2-C3 -55°; O1-C2-C3-C4 133°; C6-C7-C8-C9 91°; C7-C8-C9-C10 -174°  0.004
4          H14-O1-C2-C3 -54°; O1-C2-C3-C4 -50°; C6-C7-C8-C9 95°; C7-C8-C9-C10 -174°  0.006
5          H14-O1-C2-C3 -55°; O1-C2-C3-C4 129°; C6-C7-C8-C9 -90°; C7-C8-C9-C10 53°   0.020